Enthalpies of isomers of C5H9NO2S, computed (isolated molecules, 298.15 K, machine-learned potential, ±0.008 eV)

isomer	ΔH relative to the lowest isomer listed (eV)
CN(/C=C\C(=O)O)CS	0.202
CN(/C=C/C(=O)O)CS	0.000